**Computed acidities (isolated molecules, 298.15 K, ±2 kJ/mol)**

**CC(C)(C)C(S)NC(=O)c1ccccc1**

ion formed	atom	deprotonation enthalpy (kJ/mol)
CC(C)(C)C([S-])NC(=O)c1ccccc1	S	1418.2
CC(C)(C)C(S)[N-]C(=O)c1ccccc1	N	1429.5

**CC(C)(C)CNC(=O)c1ccccc1**

ion formed	atom	deprotonation enthalpy (kJ/mol)
CC(C)(C)C[N-]C(=O)c1ccccc1	N	1468.7

**CC(C)C(F)NC(=O)c1ccccc1**

ion formed	atom	deprotonation enthalpy (kJ/mol)
CC(C)C(F)[N-]C(=O)c1ccccc1	N	1441.7